Reaction thermochemistry (computed, gas phase, 298.15 K, ±3 kJ/mol):

reaction: heat of reaction (kJ/mol) | Gibbs energy of reaction (kJ/mol)
- NC(=O)CSCC1CC1 + methane, C ⇌ methylcyclopropane, CC1CC1 + CSCC(N)=O: 19.2 | 7.7